Conformers, computed (gas phase, atoms numbered as in the SMILES, hydrogens last, machine-learned potential, ±0.1 kcal/mol):

N#Cc1ccc(CC(=O)SCO)cc1

conformer	shape	ΔE (kcal/mol)
1	C5-C6-C7-C8 -104°; C6-C7-C8-O9 -83°; C7-C8-S10-C11 -174°; C8-S10-C11-O12 -67°; S10-C11-O12-H21 71°; hydrogen bond O12-H···O9 2.15 Å	0.00
2	C5-C6-C7-C8 -98°; C6-C7-C8-O9 -72°; C7-C8-S10-C11 -178°; C8-S10-C11-O12 66°; S10-C11-O12-H21 -71°; hydrogen bond O12-H···O9 2.17 Å	0.14
3	C5-C6-C7-C8 103°; C6-C7-C8-O9 81°; C7-C8-S10-C11 178°; C8-S10-C11-O12 -65°; S10-C11-O12-H21 71°; hydrogen bond O12-H···O9 2.15 Å	0.14
4	C5-C6-C7-C8 -109°; C6-C7-C8-O9 -62°; C7-C8-S10-C11 179°; C8-S10-C11-O12 67°; S10-C11-O12-H21 -71°; hydrogen bond O12-H···O9 2.17 Å	0.19
5	C5-C6-C7-C8 83°; C6-C7-C8-O9 5°; C7-C8-S10-C11 178°; C8-S10-C11-O12 67°; S10-C11-O12-H21 -72°; hydrogen bond O12-H···O9 2.17 Å	1.01

C#C[C@H]1C[C@H](C(=O)O)[C@H](S(=O)(=O)c2ccccc2)C1

conformer	shape	ΔE (kcal/mol)
1	C4-C5-C6-O7 -41°; C5-C6-O8-H25 179°; C5-C9-S10-O11 -179°; C9-S10-C13-C14 86°	0.00
2	C4-C5-C6-O7 -14°; C5-C6-O8-H25 175°; C5-C9-S10-O11 176°; C9-S10-C13-C14 -93°	0.09
3	C4-C5-C6-O7 -6°; C5-C6-O8-H25 178°; C5-C9-S10-O11 -45°; C9-S10-C13-C14 75°	0.09
4	C4-C5-C6-O7 -35°; C5-C6-O8-H25 175°; C5-C9-S10-O11 65°; C9-S10-C13-C14 -84°	0.22
5	C4-C5-C6-O7 -13°; C5-C6-O8-H25 175°; C5-C9-S10-O11 -179°; C9-S10-C13-C14 95°	0.49

C/C(=C/c1ccc(Cl)cc1)CC(=O)O

conformer	shape	ΔE (kcal/mol)
1	C2-C3-C4-C5 -48°; C1-C2-C11-C12 -76°; C2-C11-C12-O13 -18°; C11-C12-O14-H25 178°	0.00
2	C2-C3-C4-C5 -140°; C1-C2-C11-C12 77°; C2-C11-C12-O13 93°; C11-C12-O14-H25 178°	0.06
3	C2-C3-C4-C5 -135°; C1-C2-C11-C12 65°; C2-C11-C12-O13 -103°; C11-C12-O14-H25 -178°	0.51

CC(C)(C)c1cccc(CO)n1

conformer	shape	ΔE (kcal/mol)
1	C1-C2-C5-C6 -121°; C8-C9-C10-O11 179°; C9-C10-O11-H27 1°; hydrogen bond O11-H···N12 1.96 Å	0.00
2	C1-C2-C5-C6 -179°; C8-C9-C10-O11 -180°; C9-C10-O11-H27 0°; hydrogen bond O11-H···N12 1.96 Å	0.87
3	C1-C2-C5-C6 -2°; C8-C9-C10-O11 -1°; C9-C10-O11-H27 179°	2.34
4	C1-C2-C5-C6 -179°; C8-C9-C10-O11 0°; C9-C10-O11-H27 -179°	3.19

CC(C)(C)[C@]12C[C@H](C=O)CC[C@H]1[C@](C=O)(NN)N[C@H](B(O)O)C2

conformer	shape	ΔE (kcal/mol)
1	C1-C2-C5-C6 69°; C6-C7-C8-O9 -115°; C12-C13-C14-O15 110°; C12-C13-N16-N17 -175°; C13-N16-N17-H44 -90°; hydrogen bond O22-H···N18 2.23 Å	0.00
2	C1-C2-C5-C6 62°; C6-C7-C8-O9 10°; C12-C13-C14-O15 -95°; C12-C13-N16-N17 180°; C13-N16-N17-H44 -78°	0.63
3	C1-C2-C5-C6 -173°; C6-C7-C8-O9 114°; C12-C13-C14-O15 111°; C12-C13-N16-N17 179°; C13-N16-N17-H44 86°	6.43
4	C1-C2-C5-C6 174°; C6-C7-C8-O9 2°; C12-C13-C14-O15 106°; C12-C13-N16-N17 47°; C13-N16-N17-H44 -94°	8.40
5	C1-C2-C5-C6 179°; C6-C7-C8-O9 -150°; C12-C13-C14-O15 -37°; C12-C13-N16-N17 67°; C13-N16-N17-H44 82°; hydrogen bond N18-H···O21 2.27 Å	10.30

CC#CCC(=O)/N=C/CCO

conformer	shape	ΔE (kcal/mol)
1	C3-C4-C5-O6 -156°; C4-C5-N7-C8 -133°; N7-C8-C9-C10 -7°; C8-C9-C10-O11 -62°; C9-C10-O11-H22 67°; hydrogen bond O11-H···N7 2.23 Å	0.00
2	C3-C4-C5-O6 -128°; C4-C5-N7-C8 -130°; N7-C8-C9-C10 -8°; C8-C9-C10-O11 64°; C9-C10-O11-H22 -66°; hydrogen bond O11-H···N7 2.18 Å	1.70
3	C3-C4-C5-O6 -124°; C4-C5-N7-C8 -123°; N7-C8-C9-C10 -5°; C8-C9-C10-O11 65°; C9-C10-O11-H22 -66°; hydrogen bond O11-H···N7 2.21 Å	1.73
4	C3-C4-C5-O6 -126°; C4-C5-N7-C8 -121°; N7-C8-C9-C10 0°; C8-C9-C10-O11 180°; C9-C10-O11-H22 -178°	3.88
5	C3-C4-C5-O6 -9°; C4-C5-N7-C8 -137°; N7-C8-C9-C10 -116°; C8-C9-C10-O11 -61°; C9-C10-O11-H22 179°	4.91